Electron affinities of radicals, computed (gas phase, 298.15 K, from a machine-learned potential, ±0.02 eV)

radical	anion	electron affinity (eV)
COC(=O)C(C)([O])OC	COC(=O)C(C)([O-])OC	2.787